Isomers of C4H3F3N2O3, calculated (gas phase, 298.15 K, ±0.9 kJ/mol)

isomer: relative enthalpy (kJ/mol)
O=C1N[C@H]([N+](=O)[O-])[C@H]1C(F)(F)F: 0.0
O=C1N[C@H]([N+](=O)[O-])[C@@H]1C(F)(F)F: 10.2